# Conformers, calculated (isolated molecules, atoms numbered as in the SMILES, hydrogens last, from a machine-learned potential, ±0.4 kJ/mol)

## O=C(NNc1csc(/N=C/[C@@H]2C[C@H](NO)C2)c1F)Nc1conn1

conformer: shape | relative energy (kJ/mol)
1: O1-C2-N3-N4 161°; C2-N3-N4-C5 -93°; N3-N4-C5-C6 24°; S7-C8-N9-C10 154°; N9-C10-C11-C12 -127° | 0.00
2: O1-C2-N3-N4 160°; C2-N3-N4-C5 -92°; N3-N4-C5-C6 23°; S7-C8-N9-C10 -151°; N9-C10-C11-C12 6° | 3.14
3: O1-C2-N3-N4 160°; C2-N3-N4-C5 -93°; N3-N4-C5-C6 23°; S7-C8-N9-C10 -156°; N9-C10-C11-C12 -130° | 3.77
4: O1-C2-N3-N4 -158°; C2-N3-N4-C5 -85°; N3-N4-C5-C6 -17°; S7-C8-N9-C10 0°; N9-C10-C11-C12 -130° | 10.79
5: O1-C2-N3-N4 7°; C2-N3-N4-C5 -93°; N3-N4-C5-C6 -21°; S7-C8-N9-C10 167°; N9-C10-C11-C12 5° | 18.07

## O=C(NNc1csc(/N=C/[C@@H]2C[C@@H](NO)C2)c1F)Nc1conn1

1: O1-C2-N3-N4 160°; C2-N3-N4-C5 -92°; N3-N4-C5-C6 24°; S7-C8-N9-C10 160°; N9-C10-C11-C12 -126° | 0.00
2: O1-C2-N3-N4 164°; C2-N3-N4-C5 -106°; N3-N4-C5-C6 -122°; S7-C8-N9-C10 153°; N9-C10-C11-C12 106° | 2.23
3: O1-C2-N3-N4 162°; C2-N3-N4-C5 -105°; N3-N4-C5-C6 -119°; S7-C8-N9-C10 163°; N9-C10-C11-C12 -128° | 3.83
4: O1-C2-N3-N4 7°; C2-N3-N4-C5 -92°; N3-N4-C5-C6 -23°; S7-C8-N9-C10 -158°; N9-C10-C11-C12 -135° | 12.77
5: O1-C2-N3-N4 160°; C2-N3-N4-C5 -92°; N3-N4-C5-C6 23°; S7-C8-N9-C10 -152°; N9-C10-C11-C12 -132° | 13.75

## O=C(NNc1csc(/N=C\[C@@H]2C[C@H](NO)C2)c1F)Nc1conn1

1: O1-C2-N3-N4 -158°; C2-N3-N4-C5 100°; N3-N4-C5-C6 114°; S7-C8-N9-C10 -139°; N9-C10-C11-C12 -118° | 0.00
2: O1-C2-N3-N4 163°; C2-N3-N4-C5 -102°; N3-N4-C5-C6 -127°; S7-C8-N9-C10 -137°; N9-C10-C11-C12 142° | 2.05
3: O1-C2-N3-N4 -7°; C2-N3-N4-C5 93°; N3-N4-C5-C6 21°; S7-C8-N9-C10 14°; N9-C10-C11-C12 -94° | 10.26
4: O1-C2-N3-N4 7°; C2-N3-N4-C5 -93°; N3-N4-C5-C6 -20°; S7-C8-N9-C10 -137°; N9-C10-C11-C12 -121° | 11.12
5: O1-C2-N3-N4 7°; C2-N3-N4-C5 -91°; N3-N4-C5-C6 -24°; S7-C8-N9-C10 132°; N9-C10-C11-C12 -53° | 13.49

## O=C(NNc1csc(/N=C\[C@@H]2C[C@@H](NO)C2)c1F)Nc1conn1

1: O1-C2-N3-N4 -28°; C2-N3-N4-C5 -47°; N3-N4-C5-C6 141°; S7-C8-N9-C10 -121°; N9-C10-C11-C12 162°; hydrogen bond N3-H···N24 2.02 Å; hydrogen bond O15-H···O1 1.86 Å | 0.00
2: O1-C2-N3-N4 -168°; C2-N3-N4-C5 51°; N3-N4-C5-C6 -128°; S7-C8-N9-C10 138°; N9-C10-C11-C12 -43°; hydrogen bond O15-H···O1 1.97 Å | 2.11
3: O1-C2-N3-N4 160°; C2-N3-N4-C5 -97°; N3-N4-C5-C6 -129°; S7-C8-N9-C10 -138°; N9-C10-C11-C12 -123°; hydrogen bond O15-H···N23 2.07 Å | 2.41
4: O1-C2-N3-N4 160°; C2-N3-N4-C5 -93°; N3-N4-C5-C6 23°; S7-C8-N9-C10 -59°; N9-C10-C11-C12 -45° | 19.54
5: O1-C2-N3-N4 161°; C2-N3-N4-C5 -93°; N3-N4-C5-C6 23°; S7-C8-N9-C10 -135°; N9-C10-C11-C12 -120° | 22.47

## Fc1cc(Oc2ncns2)c(CN2CCC[C@H]3CCCC[C@@H]32)s1

1: C3-C4-O5-C6 130°; C4-O5-C6-N7 -9°; C4-C11-C12-N13 -33°; C11-C12-N13-C14 151°; C12 on N13 equatorial; C18 on C17 equatorial; C21 on C22 equatorial; C16 on C17 equatorial; N13 on C22 equatorial | 0.00
2: C3-C4-O5-C6 -85°; C4-O5-C6-N7 8°; C4-C11-C12-N13 -46°; C11-C12-N13-C14 144°; C12 on N13 equatorial; C18 on C17 equatorial; C21 on C22 equatorial; C16 on C17 equatorial; N13 on C22 equatorial | 0.99
3: C3-C4-O5-C6 100°; C4-O5-C6-N7 10°; C4-C11-C12-N13 -86°; C11-C12-N13-C14 -59°; C12 on N13 equatorial; C18 on C17 equatorial; C21 on C22 equatorial; C16 on C17 equatorial; N13 on C22 equatorial | 3.15
4: C3-C4-O5-C6 90°; C4-O5-C6-N7 -15°; C4-C11-C12-N13 46°; C11-C12-N13-C14 -139°; C12 on N13 axial; C18 on C17 equatorial; C21 on C22 equatorial; C16 on C17 equatorial; N13 on C22 equatorial | 11.22
5: C3-C4-O5-C6 117°; C4-O5-C6-N7 -3°; C4-C11-C12-N13 -148°; C11-C12-N13-C14 72° | 21.88

## OCC(=S)OC(F)(F)F

1: H10-O1-C2-C3 2°; O1-C2-C3-S4 -1°; C2-C3-O5-C6 180°; C3-O5-C6-F7 180° | 0.00
2: H10-O1-C2-C3 -62°; O1-C2-C3-S4 -138°; C2-C3-O5-C6 180°; C3-O5-C6-F7 -63° | 11.05
3: H10-O1-C2-C3 70°; O1-C2-C3-S4 -106°; C2-C3-O5-C6 -174°; C3-O5-C6-F7 -63° | 14.96
4: H10-O1-C2-C3 -18°; O1-C2-C3-S4 11°; C2-C3-O5-C6 19°; C3-O5-C6-F7 -63° | 16.63
5: H10-O1-C2-C3 175°; O1-C2-C3-S4 140°; C2-C3-O5-C6 -179°; C3-O5-C6-F7 -60° | 20.53

12
OCC(=S)OC(F)(F)F conformer 1, 0.00 kJ/mol
O -1.719 2.104 -0.295
C -1.184 1.046 0.437
C -0.104 0.287 -0.287
S 0.409 0.607 -1.781
O 0.332 -0.693 0.555
C 1.325 -1.569 0.184
F 1.501 -2.372 1.214
F 2.461 -0.949 -0.072
F 0.980 -2.292 -0.865
H -1.289 2.102 -1.161
H -0.750 1.409 1.373
H -1.962 0.322 0.698

12
OCC(=S)OC(F)(F)F conformer 2, 11.05 kJ/mol
O -0.021 -2.225 -0.505
C 1.037 -1.371 -0.148
C 0.695 0.096 -0.273
S 1.666 1.229 -0.871
O -0.553 0.270 0.268
C -1.154 1.504 0.317
F -0.478 2.357 1.064
F -1.328 2.020 -0.884
F -2.338 1.307 0.869
H -0.757 -2.067 0.090
H 1.364 -1.538 0.885
H 1.867 -1.583 -0.811

12
OCC(=S)OC(F)(F)F conformer 3, 14.96 kJ/mol
O -0.869 -0.771 1.988
C -0.856 0.489 1.351
C 0.188 0.519 0.258
S 1.598 1.295 0.359
O -0.266 -0.248 -0.776
C 0.514 -0.509 -1.875
F 0.809 0.589 -2.548
F -0.203 -1.298 -2.651
F 1.633 -1.133 -1.554
H -0.058 -0.855 2.494
H -1.842 0.623 0.909
H -0.648 1.301 2.045

12
OCC(=S)OC(F)(F)F conformer 4, 16.63 kJ/mol
O 2.313 -0.407 -0.678
C 1.126 0.111 -0.163
C 0.073 -0.948 0.073
S 0.363 -2.531 0.009
O -1.185 -0.543 0.447
C -1.632 0.734 0.262
F -0.926 1.626 0.948
F -2.874 0.765 0.687
F -1.606 1.087 -1.017
H 2.310 -1.360 -0.513
H 1.292 0.604 0.801
H 0.747 0.862 -0.856